Computed electron affinities of radicals (gas phase, 298.15 K, ±0.02 eV):

radical,anion,electron affinity (eV)
NC(=O)c1nc(B(O)O)c(COC2CC[N]C2)o1,NC(=O)c1nc(B(O)O)c(COC2CC[N-]C2)o1,1.226
CCc1cccc(C(C)C)c1[NH],CCc1cccc(C(C)C)c1[NH-],1.703
CC(C)(C)COC(=O)[CH]Cc1ccccc1,CC(C)(C)COC(=O)[CH-]Cc1ccccc1,1.908
[CH2]C(=O)NC=C=CCC#CC,[CH2-]C(=O)NC=C=CCC#CC,1.920
CC#CCC=C=C[N]C(C)=O,CC#CCC=C=C[N-]C(C)=O,2.581
[CH2]S(=O)(=O)c1cnon1,[CH2-]S(=O)(=O)c1cnon1,3.020
N=C([O])Cc1ccc(F)cc1,N=C([O-])Cc1ccc(F)cc1,3.132
[NH]C(=O)c1nc(B(O)O)c(COC2CCNC2)o1,[NH-]C(=O)c1nc(B(O)O)c(COC2CCNC2)o1,3.402
NC(=O)c1nc(B([O])O)c(COC2CCNC2)o1,NC(=O)c1nc(B([O-])O)c(COC2CCNC2)o1,3.666
CSCC=COP([O])(=O)O,CSCC=COP(=O)([O-])O,4.746